## Calculated bonds broken and formed (isolated molecules, 298.15 K, bond dissociation enthalpies in kcal/mol, ±0.4 kcal/mol)

N#CCCBr + N (ammonia) -> N#CN + CCBr (bromoethane): ΔH 7.4 kcal/mol
  broken: C-C in N#CCCBr 116.7, N-H in N (ammonia) 107.2
  formed: C-N in N#CN 116.9, C-H in CCBr (bromoethane) 99.6

SCCCS + CCl (chloromethane) -> C (methane) + SCC(Cl)CS: ΔH -6.6 kcal/mol
  broken: H-C in SCCCS 97.3, C-Cl in CCl (chloromethane) 83.6
  formed: H-C in C (methane) 104.7, C-Cl in SCC(Cl)CS 82.8